Bond strengths, computed (isolated molecules, 298.15 K, some bonds left out, ±0.5 kcal/mol):

**CCC(Cc1ccc([N+](=O)[O-])cc1)=NO**

{"bond": "C-C", "radicals_formed": "[CH3] (methyl radical) + [CH2]C(Cc1ccc([N+](=O)[O-])cc1)=NO", "bond_dissociation_enthalpy_kcal_per_mol": 77.9}
{"bond": "C-C", "radicals_formed": "[CH2]C (ethyl radical) + O=[N+]([O-])c1ccc(C[C]=NO)cc1", "bond_dissociation_enthalpy_kcal_per_mol": 97.6}
{"bond": "C-C", "radicals_formed": "CC[C]=NO + [CH2]c1ccc([N+](=O)[O-])cc1", "bond_dissociation_enthalpy_kcal_per_mol": 83.7}
{"bond": "C-C", "radicals_formed": "[CH2]C(CC)=NO + O=[N+]([O-])c1cc[c]cc1", "bond_dissociation_enthalpy_kcal_per_mol": 91.4}
{"bond": "N-O", "radicals_formed": "CCC(=[N])Cc1ccc([N+](=O)[O-])cc1 + [OH] (hydroxyl radical)", "bond_dissociation_enthalpy_kcal_per_mol": 62.2}
{"bond": "C-H", "radicals_formed": "[CH2]CC(Cc1ccc([N+](=O)[O-])cc1)=NO + [H] (hydrogen atom)", "bond_dissociation_enthalpy_kcal_per_mol": 101.9}
{"bond": "C-H", "radicals_formed": "C[CH]C(Cc1ccc([N+](=O)[O-])cc1)=NO + [H] (hydrogen atom)", "bond_dissociation_enthalpy_kcal_per_mol": 87.0}
{"bond": "C-H", "radicals_formed": "CCC([CH]c1ccc([N+](=O)[O-])cc1)=NO + [H] (hydrogen atom)", "bond_dissociation_enthalpy_kcal_per_mol": 83.4}
{"bond": "C-H", "radicals_formed": "CCC(Cc1[c]cc([N+](=O)[O-])cc1)=NO + [H] (hydrogen atom)", "bond_dissociation_enthalpy_kcal_per_mol": 113.6}
{"bond": "C-H", "radicals_formed": "CCC(Cc1c[c]c([N+](=O)[O-])cc1)=NO + [H] (hydrogen atom)", "bond_dissociation_enthalpy_kcal_per_mol": 115.4}
{"bond": "O-H", "radicals_formed": "CCC(Cc1ccc([N+](=O)[O-])cc1)=N[O] + [H] (hydrogen atom)", "bond_dissociation_enthalpy_kcal_per_mol": 85.3}
{"bond": "C-N", "radicals_formed": "CCC(Cc1cc[c]cc1)=NO + O=[N+][O-]", "bond_dissociation_enthalpy_kcal_per_mol": 73.9}

**CCCC(=NO)B(O)O**

{"bond": "C-C", "radicals_formed": "[CH3] (methyl radical) + [CH2]CC(=NO)B(O)O", "bond_dissociation_enthalpy_kcal_per_mol": 90.0}
{"bond": "C-C", "radicals_formed": "[CH2]C (ethyl radical) + [CH2]C(=NO)B(O)O", "bond_dissociation_enthalpy_kcal_per_mol": 75.6}
{"bond": "N-O", "radicals_formed": "CCCC(=[N])B(O)O + [OH] (hydroxyl radical)", "bond_dissociation_enthalpy_kcal_per_mol": 61.9}
{"bond": "C-B", "radicals_formed": "CCC[C]=NO + O[B]O", "bond_dissociation_enthalpy_kcal_per_mol": 111.1}
{"bond": "B-O", "radicals_formed": "CCCC([B]O)=NO + [OH] (hydroxyl radical)", "bond_dissociation_enthalpy_kcal_per_mol": 152.3}
{"bond": "C-H", "radicals_formed": "[CH2]CCC(=NO)B(O)O + [H] (hydrogen atom)", "bond_dissociation_enthalpy_kcal_per_mol": 101.8}
{"bond": "C-H", "radicals_formed": "C[CH]CC(=NO)B(O)O + [H] (hydrogen atom)", "bond_dissociation_enthalpy_kcal_per_mol": 98.8}
{"bond": "C-H", "radicals_formed": "CC[CH]C(=NO)B(O)O + [H] (hydrogen atom)", "bond_dissociation_enthalpy_kcal_per_mol": 87.4}
{"bond": "O-H", "radicals_formed": "CCCC(=N[O])B(O)O + [H] (hydrogen atom)", "bond_dissociation_enthalpy_kcal_per_mol": 82.4}

**CN(C)CC(Cl)=NO**

{"bond": "C-N", "radicals_formed": "[CH3] (methyl radical) + C[N]CC(Cl)=NO", "bond_dissociation_enthalpy_kcal_per_mol": 79.5}
{"bond": "C-N", "radicals_formed": "C[N]C + [CH2]C(Cl)=NO", "bond_dissociation_enthalpy_kcal_per_mol": 67.3}
{"bond": "C-C", "radicals_formed": "[CH2]N(C)C + ON=[C]Cl", "bond_dissociation_enthalpy_kcal_per_mol": 91.7}
{"bond": "C-Cl", "radicals_formed": "CN(C)C[C]=NO + [Cl] (chlorine atom)", "bond_dissociation_enthalpy_kcal_per_mol": 89.4}
{"bond": "N-O", "radicals_formed": "CN(C)CC(=[N])Cl + [OH] (hydroxyl radical)", "bond_dissociation_enthalpy_kcal_per_mol": 61.0}
{"bond": "C-H", "radicals_formed": "[CH2]N(C)CC(Cl)=NO + [H] (hydrogen atom)", "bond_dissociation_enthalpy_kcal_per_mol": 93.8}
{"bond": "C-H", "radicals_formed": "CN(C)[CH]C(Cl)=NO + [H] (hydrogen atom)", "bond_dissociation_enthalpy_kcal_per_mol": 84.6}
{"bond": "O-H", "radicals_formed": "CN(C)CC(Cl)=N[O] + [H] (hydrogen atom)", "bond_dissociation_enthalpy_kcal_per_mol": 86.6}

**COC(=O)C(CP(C)C)=NO**

{"bond": "C-O", "radicals_formed": "[CH3] (methyl radical) + CP(C)CC(=NO)C([O])=O", "bond_dissociation_enthalpy_kcal_per_mol": 88.0}
{"bond": "C-O", "radicals_formed": "C[O] (methoxy radical) + CP(C)CC([C]=O)=NO", "bond_dissociation_enthalpy_kcal_per_mol": 99.4}
{"bond": "C-C", "radicals_formed": "CO[C]=O + CP(C)C[C]=NO", "bond_dissociation_enthalpy_kcal_per_mol": 96.7}
{"bond": "C-C", "radicals_formed": "COC(=O)[C]=NO + [CH2]P(C)C", "bond_dissociation_enthalpy_kcal_per_mol": 95.8}
{"bond": "C-P", "radicals_formed": "[CH2]C(=NO)C(=O)OC + C[P]C", "bond_dissociation_enthalpy_kcal_per_mol": 61.9}
{"bond": "C-P", "radicals_formed": "COC(=O)C(C[P]C)=NO + [CH3] (methyl radical)", "bond_dissociation_enthalpy_kcal_per_mol": 75.1}
{"bond": "N-O", "radicals_formed": "COC(=O)C(=[N])CP(C)C + [OH] (hydroxyl radical)", "bond_dissociation_enthalpy_kcal_per_mol": 62.9}
{"bond": "C-H", "radicals_formed": "[CH2]OC(=O)C(CP(C)C)=NO + [H] (hydrogen atom)", "bond_dissociation_enthalpy_kcal_per_mol": 99.3}
{"bond": "C-H", "radicals_formed": "COC(=O)C([CH]P(C)C)=NO + [H] (hydrogen atom)", "bond_dissociation_enthalpy_kcal_per_mol": 90.2}
{"bond": "C-H", "radicals_formed": "[CH2]P(C)CC(=NO)C(=O)OC + [H] (hydrogen atom)", "bond_dissociation_enthalpy_kcal_per_mol": 96.9}
{"bond": "O-H", "radicals_formed": "COC(=O)C(CP(C)C)=N[O] + [H] (hydrogen atom)", "bond_dissociation_enthalpy_kcal_per_mol": 82.3}

**COC(=O)C(Cc1ccncc1)=NO**

{"bond": "C-O", "radicals_formed": "[CH3] (methyl radical) + [O]C(=O)C(Cc1ccncc1)=NO", "bond_dissociation_enthalpy_kcal_per_mol": 88.7}
{"bond": "C-O", "radicals_formed": "C[O] (methoxy radical) + O=[C]C(Cc1ccncc1)=NO", "bond_dissociation_enthalpy_kcal_per_mol": 100.0}
{"bond": "C-C", "radicals_formed": "CO[C]=O + ON=[C]Cc1ccncc1", "bond_dissociation_enthalpy_kcal_per_mol": 97.6}
{"bond": "C-C", "radicals_formed": "COC(=O)[C]=NO + [CH2]c1ccncc1", "bond_dissociation_enthalpy_kcal_per_mol": 88.0}
{"bond": "C-C", "radicals_formed": "[CH2]C(=NO)C(=O)OC + [c]1ccncc1", "bond_dissociation_enthalpy_kcal_per_mol": 89.8}
{"bond": "N-O", "radicals_formed": "COC(=O)C(=[N])Cc1ccncc1 + [OH] (hydroxyl radical)", "bond_dissociation_enthalpy_kcal_per_mol": 63.3}
{"bond": "C-H", "radicals_formed": "[CH2]OC(=O)C(Cc1ccncc1)=NO + [H] (hydrogen atom)", "bond_dissociation_enthalpy_kcal_per_mol": 99.6}
{"bond": "C-H", "radicals_formed": "COC(=O)C([CH]c1ccncc1)=NO + [H] (hydrogen atom)", "bond_dissociation_enthalpy_kcal_per_mol": 86.3}
{"bond": "C-H", "radicals_formed": "COC(=O)C(Cc1[c]cncc1)=NO + [H] (hydrogen atom)", "bond_dissociation_enthalpy_kcal_per_mol": 113.7}
{"bond": "C-H", "radicals_formed": "COC(=O)C(Cc1c[c]ncc1)=NO + [H] (hydrogen atom)", "bond_dissociation_enthalpy_kcal_per_mol": 107.2}
{"bond": "O-H", "radicals_formed": "COC(=O)C(Cc1ccncc1)=N[O] + [H] (hydrogen atom)", "bond_dissociation_enthalpy_kcal_per_mol": 82.4}

**COC(=O)CC(=NO)c1cccs1**

{"bond": "C-O", "radicals_formed": "[CH3] (methyl radical) + [O]C(=O)CC(=NO)c1cccs1", "bond_dissociation_enthalpy_kcal_per_mol": 88.4}
{"bond": "C-O", "radicals_formed": "C[O] (methoxy radical) + O=[C]CC(=NO)c1cccs1", "bond_dissociation_enthalpy_kcal_per_mol": 100.4}
{"bond": "C-C", "radicals_formed": "CO[C]=O + [CH2]C(=NO)c1cccs1", "bond_dissociation_enthalpy_kcal_per_mol": 81.1}
{"bond": "C-C", "radicals_formed": "[CH2]C(=O)OC + ON=[C]c1cccs1", "bond_dissociation_enthalpy_kcal_per_mol": 90.7}
{"bond": "N-O", "radicals_formed": "COC(=O)CC(=[N])c1cccs1 + [OH] (hydroxyl radical)", "bond_dissociation_enthalpy_kcal_per_mol": 63.7}
{"bond": "C-C", "radicals_formed": "COC(=O)C[C]=NO + [c]1cccs1", "bond_dissociation_enthalpy_kcal_per_mol": 118.0}
{"bond": "C-H", "radicals_formed": "[CH2]OC(=O)CC(=NO)c1cccs1 + [H] (hydrogen atom)", "bond_dissociation_enthalpy_kcal_per_mol": 99.7}
{"bond": "C-H", "radicals_formed": "COC(=O)[CH]C(=NO)c1cccs1 + [H] (hydrogen atom)", "bond_dissociation_enthalpy_kcal_per_mol": 90.9}
{"bond": "O-H", "radicals_formed": "COC(=O)CC(=N[O])c1cccs1 + [H] (hydrogen atom)", "bond_dissociation_enthalpy_kcal_per_mol": 84.5}
{"bond": "C-H", "radicals_formed": "COC(=O)CC(=NO)c1[c]ccs1 + [H] (hydrogen atom)", "bond_dissociation_enthalpy_kcal_per_mol": 115.4}
{"bond": "C-H", "radicals_formed": "COC(=O)CC(=NO)c1c[c]cs1 + [H] (hydrogen atom)", "bond_dissociation_enthalpy_kcal_per_mol": 115.7}
{"bond": "C-H", "radicals_formed": "COC(=O)CC(=NO)c1cc[c]s1 + [H] (hydrogen atom)", "bond_dissociation_enthalpy_kcal_per_mol": 117.5}

**COC(=O)CC=NO**

{"bond": "C-O", "radicals_formed": "[CH3] (methyl radical) + [O]C(=O)CC=NO", "bond_dissociation_enthalpy_kcal_per_mol": 89.1}
{"bond": "C-O", "radicals_formed": "C[O] (methoxy radical) + O=[C]CC=NO", "bond_dissociation_enthalpy_kcal_per_mol": 101.2}
{"bond": "C-C", "radicals_formed": "CO[C]=O + [CH2]C=NO", "bond_dissociation_enthalpy_kcal_per_mol": 78.9}
{"bond": "C-C", "radicals_formed": "[CH2]C(=O)OC + [CH]=NO", "bond_dissociation_enthalpy_kcal_per_mol": 93.1}
{"bond": "N-O", "radicals_formed": "COC(=O)CC=[N] + [OH] (hydroxyl radical)", "bond_dissociation_enthalpy_kcal_per_mol": 62.9}
{"bond": "C-H", "radicals_formed": "[CH2]OC(=O)CC=NO + [H] (hydrogen atom)", "bond_dissociation_enthalpy_kcal_per_mol": 99.7}
{"bond": "C-H", "radicals_formed": "COC(=O)[CH]C=NO + [H] (hydrogen atom)", "bond_dissociation_enthalpy_kcal_per_mol": 84.2}
{"bond": "C-H", "radicals_formed": "COC(=O)C[C]=NO + [H] (hydrogen atom)", "bond_dissociation_enthalpy_kcal_per_mol": 106.8}
{"bond": "O-H", "radicals_formed": "COC(=O)CC=N[O] + [H] (hydrogen atom)", "bond_dissociation_enthalpy_kcal_per_mol": 85.0}

**COC(CN(C)C)=NO**

{"bond": "C-O", "radicals_formed": "[CH3] (methyl radical) + CN(C)CC([O])=NO", "bond_dissociation_enthalpy_kcal_per_mol": 58.6}
{"bond": "C-O", "radicals_formed": "C[O] (methoxy radical) + CN(C)C[C]=NO", "bond_dissociation_enthalpy_kcal_per_mol": 97.5}
{"bond": "C-C", "radicals_formed": "CO[C]=NO + [CH2]N(C)C", "bond_dissociation_enthalpy_kcal_per_mol": 92.5}
{"bond": "C-N", "radicals_formed": "[CH2]C(=NO)OC + C[N]C", "bond_dissociation_enthalpy_kcal_per_mol": 68.8}
{"bond": "C-N", "radicals_formed": "C[N]CC(=NO)OC + [CH3] (methyl radical)", "bond_dissociation_enthalpy_kcal_per_mol": 79.7}
{"bond": "N-O", "radicals_formed": "COC(=[N])CN(C)C + [OH] (hydroxyl radical)", "bond_dissociation_enthalpy_kcal_per_mol": 61.5}
{"bond": "C-H", "radicals_formed": "[CH2]OC(CN(C)C)=NO + [H] (hydrogen atom)", "bond_dissociation_enthalpy_kcal_per_mol": 99.2}
{"bond": "C-H", "radicals_formed": "COC([CH]N(C)C)=NO + [H] (hydrogen atom)", "bond_dissociation_enthalpy_kcal_per_mol": 83.6}
{"bond": "C-H", "radicals_formed": "[CH2]N(C)CC(=NO)OC + [H] (hydrogen atom)", "bond_dissociation_enthalpy_kcal_per_mol": 92.8}
{"bond": "O-H", "radicals_formed": "COC(CN(C)C)=N[O] + [H] (hydrogen atom)", "bond_dissociation_enthalpy_kcal_per_mol": 89.1}